**Calculated electron affinities of radicals (gas phase, 298.15 K, machine-learned potential, ±0.5 kcal/mol)**

radical,anion,electron affinity (kcal/mol)
CCOc1coc([N]C)n1,CCOc1coc([N-]C)n1,40.7